# Conformers, calculated (gas phase, atoms numbered as in the SMILES, hydrogens last, from a machine-learned potential, ±0.004 eV)

## CS(=O)(=O)[C@H]1NC[C@H](NO)C[C@@H]1C(=O)N[C@@H]1CCCNCC1

| conformer | shape | ΔE (eV) |
| --- | --- | --- |
| 1 | C1-S2-C5-N6 68°; C7-C8-N9-O10 75°; C8-N9-O10-H32 -128°; C11-C12-C13-O14 -67°; C12-C13-N15-C16 174°; S2 on C5 equatorial; N9 on C8 equatorial; C13 on C12 equatorial | 0.000 |
| 2 | C1-S2-C5-N6 160°; C7-C8-N9-O10 58°; C8-N9-O10-H32 125°; C11-C12-C13-O14 -83°; C12-C13-N15-C16 -173° | 0.035 |
| 3 | C1-S2-C5-N6 68°; C7-C8-N9-O10 -180°; C8-N9-O10-H32 -126°; C11-C12-C13-O14 -66°; C12-C13-N15-C16 176°; S2 on C5 equatorial; N9 on C8 equatorial; C13 on C12 equatorial | 0.115 |
| 4 | C1-S2-C5-N6 -179°; C7-C8-N9-O10 -53°; C8-N9-O10-H32 -125°; C11-C12-C13-O14 -79°; C12-C13-N15-C16 -173°; S2 on C5 equatorial; N9 on C8 equatorial; C13 on C12 equatorial | 0.204 |
| 5 | C1-S2-C5-N6 139°; C7-C8-N9-O10 -76°; C8-N9-O10-H32 54°; C11-C12-C13-O14 -89°; C12-C13-N15-C16 179°; hydrogen bond N6-H···O3 2.17 Å; hydrogen bond O10-H···N6 2.08 Å | 0.205 |

## C#C/C=C\c1cc(C(=O)OC)c2cc(CC)c(OC)cc2c1

| conformer | shape | ΔE (eV) |
| --- | --- | --- |
| 1 | C3-C4-C5-C6 -3°; C6-C7-C8-O9 -161°; C7-C8-O10-C11 -178°; C13-C14-C15-C16 101°; C14-C17-O18-C19 -180° | 0.000 |
| 2 | C3-C4-C5-C6 173°; C6-C7-C8-O9 163°; C7-C8-O10-C11 179°; C13-C14-C15-C16 100°; C14-C17-O18-C19 -180° | 0.000 |
| 3 | C3-C4-C5-C6 -2°; C6-C7-C8-O9 -161°; C7-C8-O10-C11 -178°; C13-C14-C15-C16 1°; C14-C17-O18-C19 179° | 0.010 |
| 4 | C3-C4-C5-C6 7°; C6-C7-C8-O9 -25°; C7-C8-O10-C11 -178°; C13-C14-C15-C16 101°; C14-C17-O18-C19 -180° | 0.057 |

## C[Si](C)(C)C(F)(F)C(=O)c1nnno1

| conformer | shape | ΔE (eV) |
| --- | --- | --- |
| 1 | C1-Si2-C5-F6 133°; Si2-C5-C8-O9 -100°; C5-C8-C10-N11 -25° | 0.000 |
| 2 | C1-Si2-C5-F6 -176°; Si2-C5-C8-O9 -87°; C5-C8-C10-N11 -17° | 0.001 |
| 3 | C1-Si2-C5-F6 -177°; Si2-C5-C8-O9 0°; C5-C8-C10-N11 0° | 0.008 |
| 4 | C1-Si2-C5-F6 -171°; Si2-C5-C8-O9 -80°; C5-C8-C10-N11 146° | 0.055 |

## CC(=O)Oc1ccc2cccc(C3CC3)c2c1

| conformer | shape | ΔE (eV) |
| --- | --- | --- |
| 1 | C1-C2-O4-C5 -180°; C2-O4-C5-C6 64°; C11-C12-C13-C14 -33° | 0.000 |
| 2 | C1-C2-O4-C5 -180°; C2-O4-C5-C6 -62°; C11-C12-C13-C14 -33° | 0.001 |
| 3 | C1-C2-O4-C5 179°; C2-O4-C5-C6 124°; C11-C12-C13-C14 -34° | 0.006 |
| 4 | C1-C2-O4-C5 -1°; C2-O4-C5-C6 98°; C11-C12-C13-C14 -104° | 0.157 |